Geometry, calculated (isolated molecules, Å, at the energy minimum)

39
C16H15BrCl2N2O3
H -2.6812 2.3570 -0.2517
O 2.2488 3.0489 -0.1141
H 0.9882 1.0164 -1.1044
H 2.2831 3.9125 2.2248
H -2.6507 0.6428 -2.0267
C 0.0337 2.2707 0.3442
C -0.7105 -1.2006 -1.2382
N 1.4412 3.4353 1.9584
C -1.9969 2.4630 -1.0941
H -0.0843 3.3287 -1.5220
H -2.5212 -1.6354 0.8662
H -1.6307 0.1013 0.1761
C 2.0916 -3.2857 0.2718
C 1.3029 -2.5527 -0.6151
O -1.9915 -1.8930 2.7796
H 0.6994 3.3351 2.6224
C -0.4216 -2.3212 1.0578
Cl -2.8643 3.4897 -2.2768
O 3.2799 -3.7263 -0.1694
C -1.7462 -1.9054 1.5926
Cl -2.2717 -2.0200 -1.6660
C 0.0563 -2.0683 -0.2460
H -0.5730 2.1509 1.2479
C 0.0129 -1.0858 -2.5116
C 1.6148 -3.5182 1.5604
Br 2.6829 -4.5051 2.7609
H -1.0949 1.2444 -2.5996
H -0.9552 4.1224 -0.2107
C -1.7169 1.1050 -1.7122
H 0.0016 -3.2205 2.9417
C 0.3155 0.8923 -0.2524
C -0.7218 3.1541 -0.6536
C -0.9866 0.2247 -0.6974
H 3.7188 -4.2095 0.5422
C 0.3781 -3.0401 1.9450
C 1.3493 2.9448 0.6961
H 1.7082 -2.3708 -1.6001
H 0.8311 0.2746 0.4842
N 0.5806 -0.9560 -3.5102
SMILES: N#C[C@@](Cl)(c1cc(O)c(Br)cc1C=O)[C@@H]1C[C@H](Cl)C[C@H](C(N)=O)C1

22
C7H3BrClF2N3O2S3
Br -3.7048 0.7221 1.1501
C 2.2319 2.8846 -1.2093
O -0.2149 1.1835 0.3314
H -1.0655 -1.2406 -2.0310
C -1.0746 0.1455 0.0371
C 0.7149 -1.7105 0.5700
H 0.6512 -1.3326 1.5871
S -2.0308 -1.9468 0.7617
N 0.5973 1.2506 -1.8610
F 3.2045 3.7555 -1.1661
C -1.9980 -0.1888 1.2348
N 1.5101 2.5862 -0.1840
S 1.8154 2.0489 -2.6468
S -1.2479 -0.0254 2.8573
C -0.5475 -1.3084 -0.1977
C 0.6191 1.6535 -0.6241
N 0.9035 -4.3216 0.6352
O -0.4282 -1.7204 -1.4908
F -1.8333 0.4598 -1.0469
Cl 2.2063 -1.0364 -0.1383
C 0.8257 -3.1692 0.6002
H -1.1342 1.3107 2.8311
SMILES: N#C[C@@H](Cl)[C@@]1(O)S[C@](S)(Br)[C@@]1(F)Oc1nsc(F)n1

21
C7H9ClN2OS
C 0.1740 0.7205 -0.4567
C -1.0222 -0.8519 -2.6265
H -1.3486 -0.3401 0.6853
Cl 0.8770 -2.6928 -2.6597
C 0.9342 -0.3903 -1.1793
H 2.6924 -0.3377 0.0647
O -1.6741 2.3276 3.4088
H -0.6228 1.1536 -1.0611
H -0.5249 -1.9719 -0.9342
C -0.0204 -1.4469 -1.7442
N -1.8135 -0.3427 -3.2983
N -1.7038 1.3176 2.4433
H 0.2921 1.7800 2.2107
S 0.8248 -1.1288 1.3876
H 2.2112 -1.9814 -0.3822
H 0.8843 1.5152 -0.2214
C -0.5587 1.1749 1.9054
H 1.5189 0.0115 -2.0079
H -2.5770 2.3334 3.7334
C 1.8435 -0.9936 -0.1153
C -0.3864 0.1438 0.8476
SMILES: N#C[C@@H](Cl)[C@@H]1CS[C@@H](/C=N/O)C1